# Geometry (computed, isolated molecules, Å, at the energy minimum)

36
C12H18ClF3OS
H -0.664 -3.011 1.504
H 0.685 0.388 -0.674
H -1.191 -2.037 -2.987
Cl 1.506 -2.236 -0.213
H -2.065 -1.517 -0.542
C -0.833 1.354 -2.379
H 2.135 -0.050 1.211
H -0.555 2.883 -0.877
H -0.287 0.492 2.956
H 1.357 0.217 3.524
C -1.231 2.053 -1.082
H 0.233 -1.174 -2.493
C 0.398 -1.550 2.704
H -1.693 -0.000 -3.776
S -1.346 1.007 0.390
F 2.536 2.000 -0.413
H 1.350 -2.072 2.587
C 0.641 -0.043 2.745
H -0.033 -1.879 3.649
C 1.172 0.422 1.409
C 2.467 2.319 0.892
C -0.075 -1.415 0.201
O 1.366 1.854 1.480
H -2.556 0.052 -2.259
H -1.056 -2.902 -0.917
C -1.554 0.038 -2.694
F 3.593 1.854 1.447
C 0.219 0.089 0.261
C -0.535 -1.930 1.561
F 2.473 3.637 0.991
C -0.839 -1.267 -2.300
H 0.247 1.195 -2.405
H -1.033 2.073 -3.178
H -1.523 -1.492 1.738
C -1.072 -1.812 -0.886
H -2.238 2.461 -1.175

Structure: FC(F)(F)O[C@H]1CCC[C@@]2(Cl)CCCCCS[C@@H]12

37
C12H19F3N2O
N 0.839 2.336 -0.638
H -1.810 3.682 -1.718
H 1.015 -0.559 -0.631
C -1.134 2.870 -1.980
C -1.137 0.350 -1.873
H 2.278 -1.722 1.208
H 0.856 1.553 2.468
H -2.411 1.615 -0.707
C 0.203 -1.914 0.781
H 2.013 -0.501 3.347
H 0.273 -0.711 3.283
H 1.402 -2.719 2.362
H 0.375 4.280 -1.271
C 1.167 -0.582 2.665
H -1.046 0.363 1.397
F 0.203 -5.068 -0.747
F -1.527 -4.017 -0.010
H -1.284 2.650 -3.038
C 1.028 0.685 1.829
H -0.748 -2.094 1.286
F 0.015 -4.615 1.354
C 0.069 -0.667 -0.069
H -0.208 0.458 -2.456
H -1.944 0.183 -2.587
H 1.312 1.570 -1.101
C 1.346 -1.806 1.771
C -1.396 1.641 -1.105
H 1.957 0.877 1.288
N -1.073 -0.781 -0.959
H 0.980 3.229 -2.541
C -0.122 0.550 0.837
C 0.335 3.264 -1.665
C -0.363 1.813 0.021
H -1.003 -1.645 -1.482
O 0.456 -3.016 -0.136
C -0.200 -4.149 0.116
H -0.717 2.596 0.700

Structure: FC(F)(F)O[C@H]1CCC[C@H]2[C@H]3NCC[C@H]3CN[C@@H]21

37
C12H19F3N2O
H -0.800 -0.548 -1.503
H -0.402 -0.095 2.166
F 1.715 3.139 -2.530
H -3.250 0.895 2.353
H -4.040 -1.211 1.817
H 1.999 -2.876 -1.554
C 1.396 -1.968 -1.568
F 3.226 1.758 -3.167
N -0.208 1.709 -0.061
H 2.933 -0.830 -0.564
H 1.003 0.781 -2.287
H 0.880 -1.948 -2.532
H -2.256 0.202 3.629
C 2.766 2.428 -2.101
H -1.403 -2.297 1.429
O 2.464 1.631 -1.076
C -0.420 -0.679 -0.485
H 1.147 0.243 0.679
C 1.535 0.548 -1.362
C -0.939 1.763 1.223
H -1.862 2.326 1.068
C 0.347 -1.995 -0.458
H 0.837 -2.132 0.512
C 0.551 0.480 -0.218
H 0.413 2.503 -0.134
C 2.317 -0.752 -1.463
H -0.362 2.280 1.998
F 3.702 3.278 -1.711
H -2.974 -1.988 2.976
C -1.274 0.349 1.674
H -2.422 -0.034 -0.068
C -3.007 -1.273 2.157
C -2.493 0.139 2.568
N -2.168 -1.755 1.040
C -1.609 -0.530 0.472
H -0.334 -2.834 -0.603
H 2.993 -0.705 -2.316

Structure: FC(F)(F)O[C@H]1CCC[C@H]2[C@H]3NCC[C@@H]3CN[C@@H]21